Geometry (calculated, gas phase, Å, at the energy minimum)

45
C14H21FN4O3SSi
H 3.213 2.210 -2.991
C 2.936 1.235 -2.586
Si 1.444 1.416 -1.473
H 2.235 3.574 -0.587
H 0.205 3.062 -2.834
N -1.805 2.399 4.440
N -2.754 -0.949 5.610
H 2.778 0.559 -3.424
H 3.790 0.864 -2.015
O -1.545 3.395 5.086
O -0.602 -3.600 -3.283
H 0.511 -2.907 -0.598
C -1.470 -0.582 3.610
H -0.824 -3.495 -2.348
C -0.319 -2.296 -3.746
H -0.309 1.432 -3.257
H 0.942 -0.621 -3.380
N -2.991 1.425 6.274
H 1.051 2.878 0.515
H 1.551 -2.121 -2.697
H -0.886 -0.600 -1.683
C -0.025 2.077 -2.425
H 1.004 0.557 1.373
C -2.172 -0.117 4.751
C -0.994 -2.099 0.476
F 1.004 -1.993 1.714
C 0.321 0.036 0.703
H -1.930 -1.571 0.283
C 1.895 2.641 -0.134
H -1.228 -3.035 0.980
C 0.052 -1.140 -1.501
H -1.243 -1.714 -3.858
S -3.419 -0.051 6.784
N -0.332 -2.371 -0.785
C -0.134 -1.240 1.400
H -0.896 2.189 -1.776
O -1.674 2.259 3.231
H 1.904 -0.793 -0.485
H -0.560 0.675 0.589
C -2.328 1.241 5.163
H 0.117 -2.407 -4.739
C -0.837 -0.924 2.641
C 0.644 -1.527 -2.851
H 2.706 2.267 0.494
C 0.973 -0.239 -0.660

Structure: C[Si](C)(C)[C@H]1C[C@@](F)(C#Cc2nsnc2[N+](=O)[O-])CN[C@@H]1CCO